**Geometry, calculated (isolated molecules, Å, at the energy minimum)**

45
C15H23N5OS
C 1.9411 1.1737 3.0994
H 2.8565 1.7662 3.1285
H 2.1820 1.6585 0.5973
H -1.1162 1.5758 -3.1179
O -2.0905 -0.8587 -2.4147
C 0.4077 2.4074 -0.2404
N -4.0155 1.4025 -4.1329
H 3.1181 -0.2258 1.8988
C -0.8769 -1.7543 -0.0506
C 0.7974 0.0293 0.5362
C -2.6997 0.1295 -3.0742
C -2.3104 -2.0340 -0.4077
C -2.8817 -1.5802 -1.5176
H 1.0026 -2.7804 2.5560
C 1.0235 -0.7548 1.8445
H -1.3125 0.0618 1.0047
H 1.7374 -1.4625 -0.7811
H 0.1737 -0.5075 2.4894
N -3.9254 0.1843 -3.5199
H -2.9171 -2.6052 0.2813
H -0.6376 -3.4860 0.9941
H -0.9885 0.2789 -0.7073
C 2.2566 -0.2455 2.5703
N -2.9045 2.0473 -4.0617
C -0.6656 -0.2536 0.1820
H 2.7392 -0.0787 -0.4046
H -0.2618 -2.0470 -0.9133
H 0.6744 3.4542 -0.0953
H 0.9972 2.9864 2.3688
C 0.8693 -2.2482 1.6133
H -3.9095 -1.7117 -1.8166
H -0.1213 1.6529 2.5524
H -0.6762 2.3237 -0.1735
C 1.1090 1.5282 0.7783
H 2.0270 0.0992 -2.7107
H 2.5230 -0.9019 3.3999
C 0.8929 1.9082 2.2371
S 0.9846 2.0408 -1.9342
H 1.6315 -2.6233 0.9176
N -0.5041 -2.4958 1.1553
N -2.0445 1.2543 -3.3870
H 0.3591 -0.2641 -2.2945
C 1.7157 -0.3842 -0.6279
C 1.2622 0.2358 -1.9471
H 1.5778 1.1047 4.1253

Structure: C(=C/[C@H]1C[C@@]23CCSC[C@H]2CCC[C@@H]3CN1)/Oc1nnn[nH]1

37
C16H20S
H 0.3790 1.6718 -1.0887
H -1.8065 1.1106 5.7294
H -2.7653 -1.9213 2.1820
C -1.9712 0.0727 2.4946
H 1.1046 -2.0345 0.3563
C 0.6882 -1.5999 -0.5588
H -1.6268 3.3133 4.6093
H -2.0445 -0.9420 4.3840
H 0.8009 -1.2057 -3.2153
H -1.7363 -2.4785 0.1542
C 2.9616 -1.7234 -1.8815
C 2.9346 -0.8378 -3.1468
C -1.8245 1.1743 4.6505
S -1.3267 0.0997 -1.5688
C -1.7582 2.4808 2.6334
H 1.7698 1.6521 -3.0064
C -0.0991 1.3595 -2.0188
H 0.5251 0.9873 -4.0504
H 3.1227 -1.3098 -4.1087
H 2.1658 -0.0400 -0.7654
H -1.9532 1.3865 0.7951
C -1.9574 0.0184 3.8925
C 1.4802 -0.4654 -2.7872
H 0.3064 -2.4291 -1.1624
C -1.8839 1.3230 1.8733
C 1.7793 -0.8937 -1.3323
C -2.1148 -1.1785 1.7333
H 3.8777 -1.7583 -1.2958
C -1.5097 -1.5084 0.5838
H -1.7018 3.4408 2.1392
C 0.9483 0.9302 -3.0459
H -0.6708 2.2115 -2.3853
C -1.7207 2.4111 4.0217
C -0.4836 -0.7060 -0.1545
H -0.1234 0.1049 0.4827
H 2.6414 -2.7413 -2.1064
H 3.5928 0.0247 -3.0359

Structure: C(=C/[C@H]1C[C@H]2CC[C@@H]2CCS1)/c1ccccc1

37
C16H20S
C -2.0679 -1.0682 -1.0860
H 3.9345 1.0019 0.0777
H -1.9234 0.2957 -3.3635
H -2.1486 -3.0828 -0.3947
H 1.2094 -0.1912 2.1616
H 0.5380 3.5336 4.1769
C 1.8773 3.5975 2.4980
H 0.3168 0.1261 0.0420
C -2.1251 -2.0792 0.0380
H 2.0813 4.6544 2.5977
H 0.1091 1.1057 3.9570
H -2.0241 -0.0485 -0.6882
H -1.0170 -2.7543 1.7655
H -0.9607 -1.0128 1.5184
H -3.4595 -2.1644 -2.3585
H -1.9957 -1.2742 -4.1889
C 1.3694 0.8768 2.2388
H 0.2615 0.4944 -2.2953
H 1.0989 -1.0027 -2.6689
H 2.9655 -0.6479 -1.2859
C 0.7637 1.6057 3.2566
H 3.1679 3.3588 0.8016
C 2.4886 2.8680 1.4866
C 2.3356 -0.1718 -0.5420
C 1.0087 2.9685 3.3848
C 0.3577 -0.5558 -2.0016
C 2.8931 0.7541 0.2504
C -1.9934 -0.7828 -3.2185
H -0.8111 -2.3349 -2.2762
H -3.9786 -0.4788 -2.1581
C -0.9741 -1.2612 -2.1618
C -3.1160 -1.1388 -2.2184
C -0.9521 -1.9771 1.0034
S 0.6981 -2.1912 0.2767
C 2.2296 1.5025 1.3311
C 0.8936 -0.5734 -0.5649
H -3.0509 -1.9521 0.6083

Structure: C(=C/[C@H]1C[C@@H]2CC[C@H]2CCS1)/c1ccccc1